Bond dissociation enthalpy by substituent (calculated, isolated molecules, 298.15 K, ±0.02 eV)

substituent: molecule | product | bond dissociation enthalpy (eV)
- methoxy: COC(O)C[N+](=O)[O-] | COC([O])C[N+](=O)[O-] + [H] | 4.716
- propargyl: C#CCC(O)C[N+](=O)[O-] | C#CCC([O])C[N+](=O)[O-] + [H] | 4.777
- allyl: C=CCC(O)C[N+](=O)[O-] | C=CCC([O])C[N+](=O)[O-] + [H] | 4.694
- H: O=[N+]([O-])CCO | [O]CC[N+](=O)[O-] + [H] | 4.695
- trimethylsilyl: C[Si](C)(C)C(O)C[N+](=O)[O-] | C[Si](C)(C)C([O])C[N+](=O)[O-] + [H] | 4.234
- methoxymethyl: COCC(O)C[N+](=O)[O-] | COCC([O])C[N+](=O)[O-] + [H] | 4.685
- carbamoyl: NC(=O)C(O)C[N+](=O)[O-] | NC(=O)C([O])C[N+](=O)[O-] + [H] | 4.700
- hydroxy: O=[N+]([O-])CC(O)O | [O]C(O)C[N+](=O)[O-] + [H] | 4.741
- benzyl: O=[N+]([O-])CC(O)Cc1ccccc1 | [O]C(Cc1ccccc1)C[N+](=O)[O-] + [H] | 4.692